**Conformers, computed (gas phase, atoms numbered as in the SMILES, hydrogens last, machine-learned potential, ±0.4 kJ/mol)**

CC(=O)O[C@@H]1C[C@H](Cl)OC1=O

conformer: shape | ΔE (kJ/mol)
1: C1-C2-O4-C5 180°; C2-O4-C5-C6 -80° | 0.00
2: C1-C2-O4-C5 -178°; C2-O4-C5-C6 -83° | 2.77
3: C1-C2-O4-C5 -176°; C2-O4-C5-C6 -152° | 3.71
4: C1-C2-O4-C5 177°; C2-O4-C5-C6 69° | 5.88

O=C(Cc1ccncc1)c1ccc(F)cc1

1: O1-C2-C3-C4 -103°; C2-C3-C4-C5 48°; O1-C2-C10-C11 -1° | 0.00
2: O1-C2-C3-C4 102°; C2-C3-C4-C5 133°; O1-C2-C10-C11 5° | 0.02
3: O1-C2-C3-C4 0°; C2-C3-C4-C5 90°; O1-C2-C10-C11 180° | 3.44

CC(=O)O[C@@H]1C=CCC[C@@H]1c1cccs1

1: C1-C2-O4-C5 -178°; C2-O4-C5-C6 -133°; C9-C10-C11-C12 142° | 0.00
2: C1-C2-O4-C5 -178°; C2-O4-C5-C6 -81°; C9-C10-C11-C12 -10° | 0.53
3: C1-C2-O4-C5 -176°; C2-O4-C5-C6 -165°; C9-C10-C11-C12 113° | 1.08
4: C1-C2-O4-C5 179°; C2-O4-C5-C6 63°; C9-C10-C11-C12 -31° | 16.89

C=C[C@@H](OC(=O)CC1CC1)c1ccc(N)cc1

1: C1-C2-C3-O4 0°; C2-C3-O4-C5 -158°; C3-O4-C5-O6 10°; O4-C5-C7-C8 70°; C5-C7-C8-C9 144° | 0.00
2: C1-C2-C3-O4 -135°; C2-C3-O4-C5 -154°; C3-O4-C5-O6 5°; O4-C5-C7-C8 177°; C5-C7-C8-C9 -155° | 2.77
3: C1-C2-C3-O4 -137°; C2-C3-O4-C5 -153°; C3-O4-C5-O6 2°; O4-C5-C7-C8 -65°; C5-C7-C8-C9 -147° | 3.16
4: C1-C2-C3-O4 122°; C2-C3-O4-C5 -162°; C3-O4-C5-O6 8°; O4-C5-C7-C8 66°; C5-C7-C8-C9 72° | 3.33
5: C1-C2-C3-O4 121°; C2-C3-O4-C5 -159°; C3-O4-C5-O6 4°; O4-C5-C7-C8 -166°; C5-C7-C8-C9 86° | 4.15

C=CNc1c(OC)ccc(N)c1C(C)(C)CC=O

1: C1-C2-N3-C4 -21°; C2-N3-C4-C5 -79°; C4-C5-O6-C7 174°; C9-C10-N11-H28 133°; C10-C12-C13-C14 -8°; hydrogen bond N11-H···O18 2.24 Å | 0.00
2: C1-C2-N3-C4 -154°; C2-N3-C4-C5 84°; C4-C5-O6-C7 -177°; C9-C10-N11-H28 -134°; C10-C12-C13-C14 124°; hydrogen bond N11-H···O18 2.25 Å | 10.00
3: C1-C2-N3-C4 -165°; C2-N3-C4-C5 108°; C4-C5-O6-C7 179°; C9-C10-N11-H28 -146°; C10-C12-C13-C14 50° | 12.05
4: C1-C2-N3-C4 21°; C2-N3-C4-C5 71°; C4-C5-O6-C7 -178°; C9-C10-N11-H28 -138°; C10-C12-C13-C14 12° | 14.70
5: C1-C2-N3-C4 16°; C2-N3-C4-C5 89°; C4-C5-O6-C7 -178°; C9-C10-N11-H28 12°; C10-C12-C13-C14 172° | 17.18

CP(C)[C@@H]1C[N@@]1CC#N

1: C1-P2-C4-C5 32°; C5-N6-C7-C8 35° | 0.00
2: C1-P2-C4-C5 154°; C5-N6-C7-C8 34° | 1.20
3: C1-P2-C4-C5 134°; C5-N6-C7-C8 152° | 1.38
4: C1-P2-C4-C5 17°; C5-N6-C7-C8 34° | 3.41
5: C1-P2-C4-C5 -106°; C5-N6-C7-C8 -86° | 6.70